## Calculated bond lengths and angles (isolated molecules, atoms numbered as in the SMILES, hydrogens last)

### Cc1nonc1O[C@H](C)C#N

bond,length (Å)
C1-C2,1.484
C2:N3,1.300
N3:O4,1.372
O4:N5,1.375
N5:C6,1.298
C6-O7,1.339
O7-C8,1.432
C8-C9,1.512
C8-C10,1.474
C10#N11,1.155
C6:C2,1.425

angle,value (degrees)
C1-C2-N3,124.0
C1-C2-C6,128.8
N3-C2-C6,107.2
C2-N3-O4,106.7
N3-O4-N5,111.0
O4-N5-C6,104.6
N5-C6-O7,125.3
N5-C6-C2,110.6
O7-C6-C2,124.2
C6-O7-C8,115.1
O7-C8-C9,107.0
O7-C8-C10,109.7
C9-C8-C10,111.3
C8-C10-N11,177.5

### Sc1cccs1 (2-mercaptothiophene)

bond,length (Å)
S1-C2,1.754
C2:C3,1.370
C3:C4,1.420
C4:C5,1.367
C5:S6,1.709
S6:C2,1.721

angle,value (degrees)
S1-C2-C3,127.0
S1-C2-S6,121.7
C3-C2-S6,111.2
C2-C3-C4,112.6
C3-C4-C5,112.4
C4-C5-S6,111.8
C5-S6-C2,92.0

### CN(/C=C\[C@H]1CO1)CCC(=O)O

bond,length (Å)
C1-N2,1.451
N2-C3,1.376
C3=C4,1.349
C4-C5,1.478
C5-C6,1.461
C6-O7,1.427
N2-C8,1.454
C8-C9,1.524
C9-C10,1.499
C10=O11,1.204
C10-O12,1.348
O7-C5,1.451

angle,value (degrees)
C1-N2-C3,116.2
C1-N2-C8,114.4
C3-N2-C8,120.6
N2-C3-C4,131.2
C3-C4-C5,128.4
C4-C5-C6,120.9
C4-C5-O7,118.4
C6-C5-O7,58.7
C5-C6-O7,60.3
C6-O7-C5,61.0
N2-C8-C9,112.9
C8-C9-C10,111.2
C9-C10-O11,125.6
C9-C10-O12,111.8

### O=C(c1ccc2ccccc2c1)[C@H]1CCCCCO1

bond,length (Å)
O1=C2,1.215
C2-C3,1.494
C3:C4,1.419
C4:C5,1.370
C5:C6,1.417
C6:C7,1.417
C7:C8,1.371
C8:C9,1.414
C9:C10,1.370
C10:C11,1.418
C11:C12,1.412
C2-C13,1.535
C13-C14,1.521
C14-C15,1.529
C15-C16,1.529
C16-C17,1.524
C17-C18,1.517
C18-O19,1.426
C12:C3,1.377
O19-C13,1.421
C11:C6,1.419

angle,value (degrees)
O1-C2-C3,121.0
O1-C2-C13,121.0
C3-C2-C13,118.0
C2-C3-C4,122.5
C2-C3-C12,117.8
C4-C3-C12,119.6
C3-C4-C5,120.2
C4-C5-C6,121.0
C5-C6-C7,122.1
C5-C6-C11,118.9
C7-C6-C11,119.0
C6-C7-C8,120.6
C7-C8-C9,120.4
C8-C9-C10,120.2

### CC[Si](C)(C)[C@H]1Oc2ncnnc2C[C@H]1[C@@H](CO)C[C@@H](C)[C@H]1CS1

bond,length (Å)
C1-C2,1.533
C2-Si3,1.882
Si3-C4,1.866
Si3-C5,1.865
Si3-C6,1.909
C6-O7,1.457
O7-C8,1.336
C8:N9,1.313
N9:C10,1.340
C10:N11,1.323
N11:N12,1.339
N12:C13,1.321
C13-C14,1.504
C14-C15,1.534
C15-C16,1.544
C16-C17,1.520
C17-O18,1.422
C16-C19,1.543
C19-C20,1.532
C20-C21,1.523
C20-C22,1.509
C22-C23,1.479
C23-S24,1.817
C15-C6,1.523
S24-C22,1.816
C13:C8,1.415

angle,value (degrees)
C1-C2-Si3,115.5
C2-Si3-C4,111.5
C2-Si3-C5,109.4
C2-Si3-C6,113.8
C4-Si3-C5,111.3
C4-Si3-C6,105.6
C5-Si3-C6,105.0
Si3-C6-O7,107.6
Si3-C6-C15,119.9
O7-C6-C15,111.2
C6-O7-C8,114.6
O7-C8-N9,116.7
O7-C8-C13,122.1
N9-C8-C13,121.1

### CC[Si](C)(C)[C@H]1Oc2ncnnc2C[C@@H]1[C@@H](CO)C[C@H](C)[C@H]1CS1

bond,length (Å)
C1-C2,1.533
C2-Si3,1.872
Si3-C4,1.866
Si3-C5,1.868
Si3-C6,1.916
C6-O7,1.466
O7-C8,1.333
C8:N9,1.314
N9:C10,1.339
C10:N11,1.324
N11:N12,1.339
N12:C13,1.320
C13-C14,1.499
C14-C15,1.530
C15-C16,1.546
C16-C17,1.519
C17-O18,1.424
C16-C19,1.530
C19-C20,1.528
C20-C21,1.525
C20-C22,1.520
C22-C23,1.480
C23-S24,1.817
C15-C6,1.526
S24-C22,1.822
C13:C8,1.414

angle,value (degrees)
C1-C2-Si3,114.4
C2-Si3-C4,111.1
C2-Si3-C5,110.9
C2-Si3-C6,109.3
C4-Si3-C5,108.8
C4-Si3-C6,105.5
C5-Si3-C6,111.1
Si3-C6-O7,107.0
Si3-C6-C15,117.9
O7-C6-C15,112.9
C6-O7-C8,117.1
O7-C8-N9,116.0
O7-C8-C13,123.0
N9-C8-C13,120.9